Geometry and vibrations, calculated (gas phase, Å, at the energy minimum)

**CC(=O)N[C@@H]1CCC[C@@H]1C(C)C, C10H19NO**

31
C10H19NO
C 1.32 2.50 2.46
C 0.06 1.97 1.84
O -1.03 2.48 2.04
N 0.20 0.88 1.04
C -0.94 0.23 0.41
C -1.66 -0.70 1.38
C -0.75 -1.93 1.45
C -0.00 -1.97 0.09
C -0.48 -0.73 -0.69
C 0.52 -0.18 -1.70
C 0.83 -1.23 -2.77
C 0.01 1.10 -2.35
H 2.22 2.01 2.09
H 1.26 2.35 3.54
H 1.38 3.56 2.27
H 1.12 0.48 0.93
H -1.60 1.02 0.04
H -2.63 -0.96 0.96
H -1.83 -0.23 2.35
H -1.31 -2.85 1.64
H -0.03 -1.83 2.27
H -0.20 -2.89 -0.46
H 1.08 -1.93 0.24
H -1.39 -1.00 -1.24
H 1.46 0.05 -1.18
H 1.55 -0.84 -3.49
H 1.25 -2.14 -2.33
H -0.08 -1.50 -3.30
H 0.71 1.46 -3.10
H -0.13 1.89 -1.61
H -0.94 0.92 -2.84

Harmonic vibrations (cm^-1): 29, 44, 58, 76, 96, 125, 172, 183, 229, 241, 256, 316, 356, 371, 386, 446, 464, 502, 608, 626, 654, 692, 817, 832, 885, 900, 913, 930, 954, 976, 985, 995, 1014, 1031, 1047, 1059, 1090, 1106, 1142, 1186, 1207, 1216, 1226, 1252, 1266, 1287, 1309, 1321, 1328, 1337, 1353, 1355, 1389, 1405, 1407, 1409, 1422, 1479, 1493, 1494, 1495, 1498, 1501, 1512, 1519, 1522, 1543, 1742, 2996, 3014, 3027, 3029, 3030, 3051, 3055, 3064, 3093, 3098, 3103, 3105, 3113, 3116, 3118, 3126, 3137, 3149, 3654
Zero-point energy: 176.1 kcal/mol
Entropy at 298.15 K (vibrations below 60 cm^-1 counted as 60): 489.9 J/(mol K)
Rotational constants (GHz): 1.233, 0.655, 0.517

**COCC#Cc1c(Cl)c(Cl)nc(P(C)C)c1COC(F)F, C13H14Cl2F2NO2P**

35
C13H14Cl2F2NO2P
C -3.48 -2.77 1.61
O -4.10 -1.63 2.19
C -3.26 -1.00 3.12
C -2.08 -0.39 2.51
C -1.10 0.10 2.00
C 0.03 0.67 1.35
C 1.01 1.34 2.09
Cl 0.88 1.46 3.79
C 2.09 1.90 1.40
Cl 3.34 2.71 2.26
N 2.21 1.85 0.09
C 1.27 1.22 -0.64
P 1.54 1.24 -2.48
C 1.91 3.03 -2.66
C 3.25 0.58 -2.50
C 0.17 0.60 -0.05
C -0.87 -0.15 -0.84
O -0.83 -1.56 -0.56
C -0.04 -2.30 -1.36
F -0.42 -2.22 -2.66
F 1.25 -1.88 -1.33
H -3.21 -3.49 2.38
H -2.59 -2.49 1.04
H -4.21 -3.21 0.94
H -2.94 -1.70 3.90
H -3.86 -0.22 3.60
H 2.66 3.35 -1.93
H 1.00 3.61 -2.54
H 2.29 3.19 -3.67
H 3.66 0.72 -3.50
H 3.88 1.09 -1.77
H 3.23 -0.49 -2.29
H -1.86 0.16 -0.54
H -0.74 0.02 -1.91
H -0.08 -3.34 -1.04

Harmonic vibrations (cm^-1): 15, 27, 34, 44, 51, 53, 62, 78, 100, 113, 132, 136, 156, 172, 199, 203, 214, 228, 233, 243, 246, 287, 308, 321, 329, 359, 384, 389, 403, 424, 478, 526, 543, 572, 593, 626, 627, 651, 693, 729, 743, 759, 801, 812, 838, 890, 920, 930, 942, 959, 979, 1005, 1026, 1060, 1076, 1123, 1156, 1192, 1193, 1212, 1225, 1227, 1286, 1309, 1316, 1325, 1327, 1373, 1378, 1389, 1407, 1419, 1431, 1462, 1472, 1474, 1479, 1487, 1488, 1503, 1508, 1522, 1552, 1579, 2294, 3000, 3004, 3033, 3035, 3078, 3091, 3105, 3125, 3125, 3132, 3141, 3150, 3153, 3160
Zero-point energy: 158.9 kcal/mol
Entropy at 298.15 K (vibrations below 60 cm^-1 counted as 60): 680.5 J/(mol K)
Rotational constants (GHz): 0.253, 0.198, 0.123

**O/N=C/[C@@H]1C[C@@H]1/N=N/c1ccnc2cccnc12, C12H11N5O**

29
C12H11N5O
O 2.15 -4.30 -2.33
N 1.17 -4.50 -1.35
C 0.32 -3.54 -1.37
C -0.79 -3.57 -0.41
C -2.09 -2.92 -0.77
C -1.23 -2.29 0.28
N -0.54 -1.11 -0.13
N -0.40 -0.29 0.80
C 0.36 0.85 0.42
C 1.54 0.74 -0.27
C 2.29 1.91 -0.53
N 1.94 3.11 -0.15
C 0.76 3.23 0.53
C 0.33 4.51 0.94
C -0.85 4.63 1.61
C -1.61 3.47 1.88
N -1.25 2.25 1.52
C -0.07 2.13 0.85
H 2.70 -5.08 -2.23
H 0.42 -2.72 -2.07
H -0.82 -4.46 0.22
H -3.01 -3.39 -0.44
H -2.14 -2.41 -1.71
H -1.51 -2.34 1.32
H 1.89 -0.23 -0.60
H 3.23 1.83 -1.07
H 0.96 5.36 0.70
H -1.22 5.59 1.94
H -2.54 3.55 2.41

Harmonic vibrations (cm^-1): 18, 32, 62, 76, 136, 140, 176, 179, 196, 239, 289, 333, 345, 390, 398, 440, 475, 479, 487, 513, 544, 548, 601, 620, 641, 675, 753, 808, 834, 836, 846, 856, 874, 890, 928, 960, 968, 972, 986, 987, 1006, 1015, 1039, 1065, 1069, 1098, 1130, 1146, 1191, 1208, 1227, 1235, 1258, 1275, 1279, 1320, 1348, 1386, 1394, 1415, 1428, 1463, 1492, 1507, 1534, 1565, 1610, 1629, 1649, 1701, 3142, 3154, 3166, 3170, 3173, 3197, 3199, 3209, 3214, 3253, 3847
Zero-point energy: 138.6 kcal/mol
Entropy at 298.15 K (vibrations below 60 cm^-1 counted as 60): 514.2 J/(mol K)
Rotational constants (GHz): 0.932, 0.199, 0.167

**C=C/C(CC(C)C)=N/O, C7H13NO**

22
C7H13NO
C 1.17 1.24 -2.28
C 0.19 0.34 -2.37
C -0.16 -0.62 -1.32
C 0.56 -0.64 -0.00
C 0.08 0.47 0.95
C -1.38 0.27 1.34
C 0.97 0.50 2.18
N -1.12 -1.41 -1.65
O -1.44 -2.31 -0.63
H 1.79 1.33 -1.40
H 1.37 1.92 -3.09
H -0.42 0.28 -3.26
H 1.63 -0.51 -0.19
H 0.42 -1.61 0.47
H 0.16 1.43 0.43
H -1.72 1.08 1.98
H -1.50 -0.67 1.88
H -2.03 0.23 0.47
H 2.01 0.69 1.92
H 0.92 -0.45 2.71
H 0.64 1.28 2.87
H -2.15 -2.83 -1.03

Harmonic vibrations (cm^-1): 58, 86, 137, 158, 229, 237, 259, 307, 327, 354, 390, 429, 433, 497, 550, 601, 724, 830, 845, 914, 932, 936, 969, 979, 986, 1024, 1036, 1129, 1154, 1203, 1250, 1297, 1310, 1336, 1374, 1382, 1395, 1409, 1425, 1467, 1489, 1495, 1503, 1510, 1515, 1655, 1680, 3026, 3032, 3035, 3052, 3099, 3107, 3110, 3115, 3118, 3158, 3182, 3249, 3842
Zero-point energy: 120.6 kcal/mol
Entropy at 298.15 K (vibrations below 60 cm^-1 counted as 60): 414.0 J/(mol K)
Rotational constants (GHz): 1.778, 1.359, 0.897

**CS(=O)(=O)c1cccc2ccncc12, C10H9NO2S**

23
C10H9NO2S
C 0.50 -1.72 -2.43
S 0.92 -0.01 -2.26
O 2.29 0.13 -2.63
O -0.09 0.76 -2.93
C 0.80 0.26 -0.51
C 1.99 0.44 0.16
C 1.99 0.65 1.55
C 0.82 0.67 2.25
C -0.42 0.49 1.58
C -1.65 0.50 2.27
C -2.81 0.33 1.57
N -2.86 0.15 0.22
C -1.72 0.15 -0.44
C -0.45 0.30 0.18
H 1.22 -2.32 -1.88
H 0.56 -1.93 -3.50
H -0.51 -1.89 -2.07
H 2.91 0.41 -0.40
H 2.93 0.80 2.06
H 0.81 0.82 3.32
H -1.67 0.64 3.34
H -3.77 0.32 2.07
H -1.79 0.05 -1.51

Harmonic vibrations (cm^-1): 63, 84, 156, 168, 188, 210, 270, 289, 302, 348, 400, 443, 472, 484, 515, 540, 560, 574, 658, 698, 767, 779, 807, 818, 850, 855, 954, 960, 970, 977, 996, 1003, 1007, 1066, 1081, 1161, 1180, 1196, 1231, 1243, 1298, 1343, 1354, 1377, 1400, 1426, 1458, 1462, 1463, 1476, 1530, 1608, 1628, 1664, 3060, 3165, 3176, 3184, 3185, 3199, 3202, 3204, 3217
Zero-point energy: 109.2 kcal/mol
Entropy at 298.15 K (vibrations below 60 cm^-1 counted as 60): 440.2 J/(mol K)
Rotational constants (GHz): 1.101, 0.537, 0.393